A distorted molecule, computed positions (Å) and forces (kcal/mol/Å, ±0.2). Atoms in the order of the SMILES, hydrogens last

**CC(C)(C)/C=C/C=C\C=C\C(F)F**

Energy above the relaxed shape: 228.9 kcal/mol

atom x y z Fx Fy Fz
C1 2.493 -0.422 0.616 41.5 11.0 209.2
C2 2.388 0.963 0.287 -23.8 38.4 -132.3
C3 2.689 2.050 1.192 57.1 -68.3 155.1
C4 3.424 1.093 -1.165 -308.0 25.7 -83.7
C5 0.993 1.276 -0.184 105.9 163.9 -52.0
C6 0.005 0.540 -0.217 -210.5 -77.7 -34.9
C7 -1.361 1.008 -0.782 -72.0 -43.3 8.5
C8 -2.645 0.244 -0.784 78.2 88.4 11.7
C9 -2.720 -1.058 -0.105 -333.3 238.8 -160.3
C10 -3.915 -1.623 -0.254 137.8 -49.8 58.7
C11 -3.977 -2.924 0.230 -327.5 -29.7 -15.9
F12 -3.021 -3.476 0.554 288.0 -124.5 79.1
F13 -4.593 -3.863 -0.755 7.5 25.6 -15.6
H14 3.578 -0.658 1.155 -61.4 7.0 -39.5
H15 2.201 -1.070 -0.077 -18.7 -60.8 -67.6
H16 1.710 -0.518 1.566 42.1 -9.7 -46.3
H17 2.683 2.988 0.797 -7.0 56.4 -24.7
H18 2.036 1.985 2.259 30.3 7.1 -69.3
H19 3.760 1.827 1.631 -36.4 18.1 -17.5
H20 3.039 0.279 -1.871 27.7 36.5 21.6
H21 3.232 2.172 -1.344 -1.6 -19.9 -27.5
H22 4.159 1.101 -0.674 263.9 -27.0 134.7
H23 0.694 2.410 -0.732 36.6 -68.4 42.1
H24 -0.076 -0.468 0.095 11.3 -20.3 11.6
H25 -1.497 2.035 -1.168 15.0 -14.0 2.7
H26 -3.623 0.833 -1.196 59.3 -41.5 25.3
H27 -2.004 -1.473 0.089 316.1 -185.2 101.6
H28 -4.738 -1.269 -0.553 -133.9 76.2 -57.7
H29 -4.783 -3.258 1.021 15.6 47.0 -17.1